Calculated bonds broken and formed (isolated molecules, 298.15 K, bond dissociation enthalpies in kJ/mol, machine-learned potential, ±2 kJ/mol):

[N-]=[N+]=NCC(N)=O + chloromethane (CCl) → methyl azide (CN=[N+]=[N-]) + NC(=O)CCl; broken N-C in [N-]=[N+]=NCC(N)=O 286.1, C-Cl in chloromethane (CCl) 349.7; formed N-C in methyl azide (CN=[N+]=[N-]) 296.9, C-Cl in NC(=O)CCl 335.7; ΔH 635.8 - 632.6 = 3.2 kJ/mol